Enthalpies of isomers (calculated, isolated molecules, 298.15 K)

C12H17NO2S (±1.1 kJ/mol)

isomer	enthalpy above the lowest of these (kJ/mol)
CN(C)C/C=C\c1cccc(S(C)(=O)=O)c1	1.0
CN(C)C/C=C/c1cccc(S(C)(=O)=O)c1	0.0

C4H8N6 (±1.9 kJ/mol)

isomer	enthalpy above the lowest of these (kJ/mol)
NNc1cnc(NN)cn1	21.9
NNc1cncnc1NN	5.5
CNc1ncnnc1NN	0.0

C10H11NO (±0.9 kJ/mol)

isomer	enthalpy above the lowest of these (kJ/mol)
CC(=O)/C=C/C=C\C=C/CC#N	16.3
CC(=O)/C=C/C=C/C=C\CC#N	9.4
CC(=O)/C=C/C=C\C=C\CC#N	5.0
CC(=O)/C=C/C=C/C=C/CC#N	0.0

C15H21N3 (±1.2 kJ/mol)

isomer	enthalpy above the lowest of these (kJ/mol)
c1ccc2c(c1)CC[C@H]2/N=N/[C@@H]1CCCCNC1	0.9
c1ccc2c(c1)CC[C@H]2/N=N/[C@H]1CCCCNC1	0.0

C11H17F3O3 (±1.1 kJ/mol)

isomer	enthalpy above the lowest of these (kJ/mol)
CCO[C@H]1CC[C@H](F)[C@@](C)(C(F)F)[C@H]1C(=O)O	11.2
CCO[C@H]1CC[C@@H](F)[C@](C)(C(F)F)[C@H]1C(=O)O	9.9
CCO[C@H]1CC[C@H](F)[C@](C)(C(F)F)[C@H]1C(=O)O	8.3
CCO[C@H]1CC[C@H](F)[C@@](C)(C(F)F)[C@@H]1C(=O)O	0.0

C7H9NO4S (±1 kJ/mol)

isomer	enthalpy above the lowest of these (kJ/mol)
CS(=O)(=O)[C@H](O)/C=C\C(=O)CC#N	2.0
CS(=O)(=O)[C@H](O)/C=C/C(=O)CC#N	0.0

C11H13F2NO (±1 kJ/mol)

isomer	enthalpy above the lowest of these (kJ/mol)
CN(/C=C\C(F)F)COc1ccccc1	18.8
CN(/C=C/C(F)F)COc1ccccc1	0.0

C14H17FN4O4 (±1.4 kJ/mol)

isomer	enthalpy above the lowest of these (kJ/mol)
NC(=O)[C@H](O)Cc1nc(/C=C/c2cc(O)[nH]c2F)[nH]c1CCO	8.9
NC(=O)[C@H](O)Cc1nc(/C=C\c2cc(O)[nH]c2F)[nH]c1CCO	0.0